# Geometry and vibrations, calculated (gas phase, Å, at the energy minimum)

## C=C[C@@H](C[C@H](C=C)[Si](C)(C)C)C(C)(C)C, C14H28Si

43
C=C[C@@H](C[C@H](C=C)[Si](C)(C)C)C(C)(C)C C14H28Si
C -1.4474 -0.3025 2.8752
C -1.6733 0.1669 1.6485
C -0.6969 0.9860 0.8571
C -0.2129 0.1564 -0.3449
C 0.6776 -1.0277 0.0615
C 1.9428 -0.5604 0.7074
C 2.4672 -1.0467 1.8344
Si 1.0785 -2.1445 -1.4132
C 2.0296 -3.6330 -0.8097
C -0.5185 -2.7087 -2.2086
C 2.1008 -1.2000 -2.6630
C -1.2605 2.3787 0.4631
C -1.7843 3.0798 1.7166
C -2.3911 2.2707 -0.5598
C -0.1390 3.2389 -0.1222
H -2.1795 -0.9069 3.3922
H -0.5196 -0.0898 3.3912
H -2.6114 -0.0795 1.1580
H 0.1683 1.1751 1.5021
H 0.3487 0.7940 -1.0320
H -1.0823 -0.2089 -0.8978
H 0.1332 -1.6545 0.7776
H 2.4773 0.2302 0.1850
H 1.9672 -1.8286 2.3918
H 3.4059 -0.6788 2.2231
H 2.2654 -4.3057 -1.6357
H 1.4508 -4.1964 -0.0756
H 2.9654 -3.3343 -0.3368
H -1.1739 -3.1859 -1.4777
H -1.0658 -1.8794 -2.6583
H -0.3157 -3.4364 -2.9963
H 1.5617 -0.3333 -3.0488
H 2.3520 -1.8372 -3.5126
H 3.0364 -0.8481 -2.2257
H -1.0054 3.1417 2.4790
H -2.1041 4.0942 1.4741
H -2.6308 2.5482 2.1492
H -2.0475 1.8217 -1.4918
H -3.2232 1.6770 -0.1800
H -2.7754 3.2648 -0.7931
H 0.2240 2.8536 -1.0742
H 0.7054 3.2958 0.5672
H -0.4999 4.2536 -0.2966

Vibrational wavenumbers, cm⁻¹: 16, 31, 46, 58, 74, 78, 84, 142, 142, 160, 164, 169, 180, 205, 206, 211, 230, 251, 259, 270, 287, 296, 317, 330, 344, 356, 409, 435, 445, 485, 554, 593, 649, 673, 677, 696, 701, 731, 764, 780, 813, 835, 862, 863, 883, 896, 915, 935, 946, 949, 957, 959, 994, 1019, 1024, 1028, 1036, 1065, 1089, 1110, 1142, 1202, 1224, 1255, 1260, 1277, 1286, 1286, 1293, 1300, 1321, 1324, 1340, 1354, 1374, 1402, 1402, 1430, 1455, 1458, 1460, 1461, 1462, 1469, 1471, 1478, 1484, 1487, 1491, 1494, 1513, 1515, 1523, 1677, 1687, 3013, 3016, 3024, 3024, 3025, 3026, 3026, 3028, 3032, 3073, 3095, 3098, 3102, 3105, 3106, 3107, 3108, 3109, 3111, 3112, 3115, 3116, 3117, 3127, 3139, 3140, 3229, 3232
Zero-point energy: 240.6 kcal/mol
Entropy at 298.15 K (vibrations below 60 cm^-1 counted as 60): 630.3 J/(mol K)
Rotational constants (GHz): 0.764, 0.302, 0.279

## C=CC[C@@H](Cl)CC, C6H11Cl

18
C=CC[C@@H](Cl)CC C6H11Cl
C 2.4072 -2.1039 -0.5044
C 2.0897 -0.8396 -0.2302
C 0.8622 -0.1594 -0.7484
C -0.1087 0.2661 0.3445
Cl 0.6881 1.4977 1.3946
C -1.4034 0.8285 -0.2113
C -2.4325 1.1723 0.8534
H 3.3005 -2.5579 -0.1013
H 1.7834 -2.7160 -1.1432
H 2.7352 -0.2529 0.4119
H 0.3288 -0.8379 -1.4187
H 1.1324 0.7289 -1.3245
H -0.3136 -0.5730 1.0086
H -1.8110 0.0708 -0.8859
H -1.1714 1.7052 -0.8188
H -2.0658 1.9567 1.5117
H -2.6622 0.2991 1.4649
H -3.3592 1.5154 0.3971

Vibrational wavenumbers, cm⁻¹: 74, 81, 121, 179, 225, 243, 357, 369, 418, 485, 630, 669, 798, 913, 923, 940, 954, 1026, 1042, 1060, 1121, 1140, 1148, 1242, 1271, 1293, 1321, 1339, 1364, 1399, 1420, 1458, 1477, 1486, 1505, 1515, 1694, 3026, 3032, 3043, 3070, 3074, 3092, 3117, 3135, 3142, 3171, 3236
Zero-point energy: 98.4 kcal/mol
Entropy at 298.15 K (vibrations below 60 cm^-1 counted as 60): 384.8 J/(mol K)
Rotational constants (GHz): 3.455, 1.209, 0.969

## C=C[C@@H](CO)S/C=C/c1ccccc1, C12H14OS

28
C=C[C@@H](CO)S/C=C/c1ccccc1 C12H14OS
C -2.9861 0.8553 -1.7013
C -3.3261 0.6562 -0.4271
C -3.1276 -0.6147 0.3358
C -2.6949 -1.8130 -0.4960
O -2.6486 -2.9946 0.2711
S -1.9726 -0.3450 1.7324
C -0.5326 0.1272 0.8612
C 0.6986 -0.1643 1.3042
C 1.9537 0.2920 0.7015
C 3.1579 -0.2180 1.1950
C 4.3771 0.1658 0.6491
C 4.4133 1.0723 -0.4029
C 3.2210 1.5943 -0.8999
C 2.0053 1.2126 -0.3528
H -2.5356 0.0825 -2.3081
H -3.1648 1.8102 -2.1734
H -3.7685 1.4673 0.1388
H -4.0538 -0.8745 0.8537
H -1.7268 -1.6096 -0.9652
H -3.4268 -1.9850 -1.2846
H -2.0832 -2.8138 1.0294
H -0.6999 0.7307 -0.0232
H 0.7988 -0.7931 2.1829
H 3.1336 -0.9243 2.0148
H 5.2958 -0.2408 1.0478
H 5.3590 1.3757 -0.8284
H 3.2412 2.3066 -1.7126
H 1.0926 1.6419 -0.7422

Vibrational wavenumbers, cm⁻¹: 15, 36, 49, 72, 102, 129, 164, 201, 211, 249, 265, 295, 350, 407, 408, 433, 461, 506, 547, 586, 607, 627, 700, 725, 754, 829, 834, 854, 873, 926, 940, 974, 977, 984, 986, 1004, 1012, 1017, 1028, 1050, 1100, 1102, 1164, 1173, 1200, 1203, 1225, 1265, 1272, 1306, 1316, 1333, 1339, 1362, 1390, 1432, 1459, 1481, 1515, 1532, 1621, 1649, 1654, 1683, 3012, 3057, 3096, 3148, 3153, 3163, 3166, 3174, 3181, 3191, 3198, 3209, 3244, 3774
Zero-point energy: 144.0 kcal/mol
Entropy at 298.15 K (vibrations below 60 cm^-1 counted as 60): 503.3 J/(mol K)
Rotational constants (GHz): 1.165, 0.273, 0.250

## C=C[C@@H](CO)S/C=C\c1ccccc1, C12H14OS

28
C=C[C@@H](CO)S/C=C\c1ccccc1 C12H14OS
C 2.8827 -1.9624 -2.4999
C 3.0792 -1.2497 -1.3899
C 2.5505 0.1257 -1.1391
C 1.8846 0.7968 -2.3322
O 1.5344 2.1337 -2.0568
S 1.4346 0.1428 0.3145
C 0.1907 -0.9456 -0.2562
C -1.0834 -1.0122 0.1651
C -1.7640 -0.2011 1.1751
C -1.1018 0.4227 2.2384
C -1.8060 1.1941 3.1562
C -3.1812 1.3536 3.0339
C -3.8553 0.7225 1.9925
C -3.1538 -0.0515 1.0799
H 2.3153 -1.5835 -3.3384
H 3.3028 -2.9526 -2.5982
H 3.6520 -1.6788 -0.5762
H 3.3648 0.7704 -0.7996
H 2.5880 0.8274 -3.1635
H 1.0107 0.2169 -2.6459
H 0.9813 2.1251 -1.2682
H 0.5252 -1.6348 -1.0223
H -1.7033 -1.7497 -0.3322
H -0.0392 0.2836 2.3739
H -1.2776 1.6631 3.9742
H -3.7247 1.9543 3.7491
H -4.9261 0.8320 1.8936
H -3.6807 -0.5427 0.2722

Vibrational wavenumbers, cm⁻¹: 19, 32, 70, 78, 100, 155, 170, 194, 213, 243, 271, 358, 405, 411, 416, 446, 499, 534, 545, 597, 623, 668, 702, 710, 724, 754, 789, 854, 860, 930, 942, 964, 974, 984, 986, 1005, 1013, 1017, 1028, 1050, 1102, 1107, 1164, 1173, 1198, 1204, 1205, 1242, 1272, 1306, 1333, 1334, 1362, 1391, 1392, 1432, 1460, 1479, 1515, 1531, 1619, 1644, 1652, 1683, 3013, 3056, 3096, 3148, 3153, 3165, 3168, 3174, 3184, 3194, 3203, 3210, 3243, 3772
Zero-point energy: 144.3 kcal/mol
Entropy at 298.15 K (vibrations below 60 cm^-1 counted as 60): 495.8 J/(mol K)
Rotational constants (GHz): 1.358, 0.283, 0.273

## CC/C=C(/c1ccco1)C1CC1, C11H14O

26
CC/C=C(/c1ccco1)C1CC1 C11H14O
C -0.8738 -2.2467 2.4020
C 0.3962 -1.5776 1.8785
C 0.3030 -1.2599 0.4209
C 0.3698 -0.0423 -0.1466
C 0.3422 0.1016 -1.5963
C 0.4530 1.1891 -2.4127
C 0.3836 0.7016 -3.7557
C 0.2335 -0.6405 -3.6569
O 0.2071 -1.0266 -2.3539
C 0.5333 1.2283 0.6189
C -0.3785 1.5606 1.7676
C -0.4927 2.3239 0.4819
H -0.7586 -2.5438 3.4436
H -1.7264 -1.5718 2.3316
H -1.1098 -3.1379 1.8208
H 1.2365 -2.2617 2.0244
H 0.6167 -0.6820 2.4551
H 0.1827 -2.1118 -0.2397
H 0.5681 2.2079 -2.0905
H 0.4354 1.2712 -4.6661
H 0.1311 -1.4275 -4.3804
H 1.5566 1.5694 0.7193
H -1.1651 0.8561 1.9919
H 0.0484 2.0578 2.6255
H -0.1429 3.3449 0.4588
H -1.3494 2.1176 -0.1420

Vibrational wavenumbers, cm⁻¹: 48, 72, 88, 98, 140, 184, 192, 248, 277, 345, 366, 419, 461, 591, 606, 666, 707, 744, 789, 806, 818, 827, 856, 876, 899, 901, 917, 936, 956, 1016, 1035, 1054, 1061, 1085, 1094, 1111, 1128, 1133, 1164, 1197, 1208, 1226, 1253, 1280, 1312, 1335, 1362, 1410, 1412, 1452, 1472, 1496, 1505, 1512, 1515, 1536, 1610, 1692, 3030, 3036, 3101, 3116, 3121, 3142, 3143, 3150, 3156, 3230, 3243, 3260, 3274, 3291
Zero-point energy: 139.8 kcal/mol
Entropy at 298.15 K (vibrations below 60 cm^-1 counted as 60): 447.9 J/(mol K)
Rotational constants (GHz): 1.460, 0.648, 0.475

## O=C(O)C[C@H]1C=C[C@@H](C(=O)O)C=C1, C9H10O4

23
O=C(O)C[C@H]1C=C[C@@H](C(=O)O)C=C1 C9H10O4
O 2.9619 1.8983 0.7518
C 2.1434 2.2552 -0.0550
O 2.4458 3.0790 -1.0786
C 0.6864 1.8849 -0.0586
C 0.3480 0.7599 0.9249
C -1.1408 0.6411 1.0485
C -1.8354 -0.4492 0.7332
C -1.1999 -1.7158 0.2510
C -1.7445 -2.1075 -1.1097
O -2.4670 -1.4424 -1.8011
O -1.3115 -3.3338 -1.4728
C 0.3020 -1.6332 0.1968
C 0.9842 -0.5315 0.5057
H 3.3843 3.2880 -0.9902
H 0.1300 2.7911 0.1930
H 0.3924 1.6153 -1.0734
H 0.7681 1.0504 1.8931
H -1.6699 1.5210 1.3964
H -2.9137 -0.4451 0.8174
H -1.4708 -2.5443 0.9157
H -1.6839 -3.5046 -2.3470
H 0.8250 -2.5310 -0.1035
H 2.0656 -0.5458 0.4623

Vibrational wavenumbers, cm⁻¹: 18, 35, 48, 81, 128, 184, 196, 271, 289, 383, 416, 458, 514, 538, 564, 580, 593, 641, 653, 662, 731, 740, 757, 848, 896, 916, 940, 967, 997, 1005, 1016, 1043, 1094, 1119, 1162, 1164, 1188, 1218, 1226, 1278, 1285, 1333, 1346, 1372, 1388, 1411, 1425, 1448, 1464, 1691, 1740, 1814, 1818, 3008, 3024, 3048, 3101, 3154, 3174, 3188, 3194, 3769, 3772
Zero-point energy: 113.7 kcal/mol
Entropy at 298.15 K (vibrations below 60 cm^-1 counted as 60): 458.7 J/(mol K)
Rotational constants (GHz): 1.670, 0.387, 0.381